# Proton affinities (calculated, isolated molecules, 298.15 K, ±2 kJ/mol)

## CC(C)CC(=O)N(C)CN(C)C

ion formed,atom,proton affinity (kJ/mol)
CC(C)CC(=O)N(C)C[NH+](C)C,N,986.9
CC(C)CC(=[OH+])N(C)CN(C)C,O,968.3

## NC(C(=O)NCS)[N+](=O)[O-]

ion formed,atom,proton affinity (kJ/mol)
NC(C(=[OH+])NCS)[N+](=O)[O-],O,861.4
[NH3+]C(C(=O)NCS)[N+](=O)[O-],N,857.9

## CC(=O)OC1CC(CN)C(=O)O1

ion formed,atom,proton affinity (kJ/mol)
CC(=O)OC1CC(C[NH3+])C(=O)O1,N,941.6
CC(=[OH+])OC1CC(CN)C(=O)O1,O,845.9
CC(=O)OC1CC(CN)C(=O)[OH+]1,O,796.4

## C#CCCC(=O)N(C)CC(=O)OC

ion formed,atom,proton affinity (kJ/mol)
C#CCCC(=[OH+])N(C)CC(=O)OC,O,930.6